Computed bond dissociation enthalpies (isolated molecules, 298.15 K, some bonds left out, ±0.03 eV)

CC1CCC(C(=O)O)(C(=O)Oc2cc(B(O)O)co2)C1

bond: radicals formed, bond dissociation enthalpy (eV)
B-O: CC1CCC(C(=O)O)(C(=O)Oc2cc([B]O)co2)C1 + [OH] (hydroxyl radical), 6.478
C-B: CC1CCC(C(=O)O)(C(=O)Oc2c[c]co2)C1 + O[B]O, 5.446
C-H: CC1CCC(C(=O)O)(C(=O)Oc2cc(B(O)O)[c]o2)C1 + [H] (hydrogen atom), 5.237
C-H: CC1CCC(C(=O)O)(C(=O)Oc2[c]c(B(O)O)co2)C1 + [H] (hydrogen atom), 5.200
O-H: CC1CCC(C(=O)O)(C(=O)Oc2cc(B([O])O)co2)C1 + [H] (hydrogen atom), 5.037
O-H: CC1CCC(C([O])=O)(C(=O)Oc2cc(B(O)O)co2)C1 + [H] (hydrogen atom), 4.746
C-O: CC1CCC([C]=O)(C(=O)Oc2cc(B(O)O)co2)C1 + [OH] (hydroxyl radical), 4.679
C-O: CC1CCC(C([O])=O)(C(=O)O)C1 + OB(O)c1c[c]oc1, 4.592
C-H: [CH2]C1CCC(C(=O)O)(C(=O)Oc2cc(B(O)O)co2)C1 + [H] (hydrogen atom), 4.442
C-H: CC1[CH]C(C(=O)O)(C(=O)Oc2cc(B(O)O)co2)CC1 + [H] (hydrogen atom), 4.270
C-H: CC1[CH]CC(C(=O)O)(C(=O)Oc2cc(B(O)O)co2)C1 + [H] (hydrogen atom), 4.245
C-H: CC1C[CH]C(C(=O)O)(C(=O)Oc2cc(B(O)O)co2)C1 + [H] (hydrogen atom), 4.212
C-H: C[C]1CCC(C(=O)O)(C(=O)Oc2cc(B(O)O)co2)C1 + [H] (hydrogen atom), 4.114
C-C: [CH3] (methyl radical) + O=C(O)C1(C(=O)Oc2cc(B(O)O)co2)C[CH]CC1, 3.769
C-C: CC1CC[C](C(=O)O)C1 + O=[C]Oc1cc(B(O)O)co1, 3.506
C-C: CC1CC[C](C(=O)Oc2cc(B(O)O)co2)C1 + O=[C]O, 3.328
C-O: CC1CCC([C]=O)(C(=O)O)C1 + [O]c1cc(B(O)O)co1, 2.375

CC1CCC(C(C)C)C(C)(C(=O)NC#N)CC1

C-N: CC1CCC(C(C)C)C(C)(C([NH])=O)CC1 + [C]#N, 5.200
C-H: [CH2]C1CCC(C(C)C)C(C)(C(=O)NC#N)CC1 + [H] (hydrogen atom), 4.436
C-H: [CH2]C(C)C1CCC(C)CCC1(C)C(=O)NC#N + [H] (hydrogen atom), 4.370
C-H: [CH2]C1(C(=O)NC#N)CCC(C)CCC1C(C)C + [H] (hydrogen atom), 4.358
N-H: CC1CCC(C(C)C)C(C)(C(=O)[N]C#N)CC1 + [H] (hydrogen atom), 4.315
C-H: CC1[CH]CC(C(C)C)C(C)(C(=O)NC#N)CC1 + [H] (hydrogen atom), 4.275
C-H: CC1[CH]CC(C)(C(=O)NC#N)C(C(C)C)CC1 + [H] (hydrogen atom), 4.214
C-H: C[C]1CCC(C(C)C)C(C)(C(=O)NC#N)CC1 + [H] (hydrogen atom), 4.178
C-H: CC1C[CH]C(C)(C(=O)NC#N)C(C(C)C)CC1 + [H] (hydrogen atom), 4.152
C-H: CC1C[CH]C(C(C)C)C(C)(C(=O)NC#N)CC1 + [H] (hydrogen atom), 4.126
C-H: C[C](C)C1CCC(C)CCC1(C)C(=O)NC#N + [H] (hydrogen atom), 4.094
C-H: CC1CC[C](C(C)C)C(C)(C(=O)NC#N)CC1 + [H] (hydrogen atom), 3.990
C-C: [CH3] (methyl radical) + CC(C)C1CC[CH]CCC1(C)C(=O)NC#N, 3.816
C-C: C[CH]C1CCC(C)CCC1(C)C(=O)NC#N + [CH3] (methyl radical), 3.699
C-C: C[C]1CCC(C)CCC1C(C)C + N#CN[C]=O, 3.617
C-N: CC1CCC(C(C)C)C(C)([C]=O)CC1 + N#C[NH], 3.558
C-C: CC1CC[CH]C(C)(C(=O)NC#N)CC1 + C[CH]C (isopropyl radical), 3.540
C-C: CC1CC[C](C(=O)NC#N)C(C(C)C)CC1 + [CH3] (methyl radical), 3.327

CC1CCC(C(C)C)CCC(C)(CNc2csc(F)c2)C1

C-F: CC1CCC(C(C)C)CCC(C)(CNc2c[c]sc2)C1 + [F] (fluorine atom), 5.415
C-H: CC1CCC(C(C)C)CCC(C)(CNc2[c]c(F)sc2)C1 + [H] (hydrogen atom), 5.135
C-H: CC1CCC(C(C)C)CCC(C)(CNc2[c]sc(F)c2)C1 + [H] (hydrogen atom), 4.894
C-H: [CH2]C(C)C1CCC(C)CC(C)(CNc2csc(F)c2)CC1 + [H] (hydrogen atom), 4.431
C-N: CC1CCC(C(C)C)CCC(C)(C[NH])C1 + Fc1c[c]cs1, 4.408
C-H: [CH2]C1(CNc2csc(F)c2)CCC(C(C)C)CCC(C)C1 + [H] (hydrogen atom), 4.379
C-H: [CH2]C1CCC(C(C)C)CCC(C)(CNc2csc(F)c2)C1 + [H] (hydrogen atom), 4.373
C-H: CC1C[CH]C(C(C)C)CCC(C)(CNc2csc(F)c2)C1 + [H] (hydrogen atom), 4.226
C-H: C[C](C)C1CCC(C)CC(C)(CNc2csc(F)c2)CC1 + [H] (hydrogen atom), 4.219
C-H: CC1CCC(C(C)C)C[CH]C(C)(CNc2csc(F)c2)C1 + [H] (hydrogen atom), 4.167
C-H: CC1[CH]C(C)(CNc2csc(F)c2)CCC(C(C)C)CC1 + [H] (hydrogen atom), 4.138
C-H: CC1[CH]CC(C(C)C)CCC(C)(CNc2csc(F)c2)C1 + [H] (hydrogen atom), 4.106
C-H: CC1CC[C](C(C)C)CCC(C)(CNc2csc(F)c2)C1 + [H] (hydrogen atom), 4.079
C-H: CC1CCC(C(C)C)[CH]CC(C)(CNc2csc(F)c2)C1 + [H] (hydrogen atom), 4.075
C-H: C[C]1CCC(C(C)C)CCC(C)(CNc2csc(F)c2)C1 + [H] (hydrogen atom), 4.019
C-H: CC1CCC(C(C)C)CCC(C)([CH]Nc2csc(F)c2)C1 + [H] (hydrogen atom), 3.953
C-C: C[CH]C1CCC(C)CC(C)(CNc2csc(F)c2)CC1 + [CH3] (methyl radical), 3.822
C-C: [CH3] (methyl radical) + CC(C)C1CC[CH]CC(C)(CNc2csc(F)c2)CC1, 3.674
N-H: CC1CCC(C(C)C)CCC(C)(C[N]c2csc(F)c2)C1 + [H] (hydrogen atom), 3.633
C-C: CC1CCC(C(C)C)CC[C](CNc2csc(F)c2)C1 + [CH3] (methyl radical), 3.552
C-C: CC1CC[CH]CCC(C)(CNc2csc(F)c2)C1 + C[CH]C (isopropyl radical), 3.538
C-C: C[C]1CCC(C(C)C)CCC(C)C1 + [CH2]Nc1csc(F)c1, 3.266
C-N: [CH2]C1(C)CCC(C(C)C)CCC(C)C1 + [NH]c1csc(F)c1, 3.094

CC1CCC(C)(C=Cc2cscn2)N1

C-C: [CH]=CC1(C)CCC(C)N1 + [c]1cscn1, 5.245
C-H: CC1CCC(C)(C=Cc2[c]scn2)N1 + [H] (hydrogen atom), 5.160
C-H: CC1CCC(C)(C=Cc2cs[c]n2)N1 + [H] (hydrogen atom), 4.817
C-H: CC1CCC(C)([C]=Cc2cscn2)N1 + [H] (hydrogen atom), 4.694
C-H: CC1CCC(C)(C=[C]c2cscn2)N1 + [H] (hydrogen atom), 4.597
C-H: [CH2]C1(C=Cc2cscn2)CCC(C)N1 + [H] (hydrogen atom), 4.443
C-H: [CH2]C1CCC(C)(C=Cc2cscn2)N1 + [H] (hydrogen atom), 4.412
C-H: CC1[CH]CC(C)(C=Cc2cscn2)N1 + [H] (hydrogen atom), 4.236
C-H: CC1C[CH]C(C)(C=Cc2cscn2)N1 + [H] (hydrogen atom), 4.233
C-C: C[C]1CCC(C)N1 + [CH]=Cc1cscn1, 4.110
N-H: CC1CCC(C)(C=Cc2cscn2)[N]1 + [H] (hydrogen atom), 4.052
C-H: C[C]1CCC(C)(C=Cc2cscn2)N1 + [H] (hydrogen atom), 3.916
C-C: [CH3] (methyl radical) + CC1(C=Cc2cscn2)CC[CH]N1, 3.602
C-C: CC1CC[C](C=Cc2cscn2)N1 + [CH3] (methyl radical), 2.696

CC1CCC(C)(Cl)OC1(C)F

C-F: C[C]1OC(C)(Cl)CCC1C + [F] (fluorine atom), 5.054
C-H: [CH2]C1(F)OC(C)(Cl)CCC1C + [H] (hydrogen atom), 4.551
C-H: [CH2]C1(Cl)CCC(C)C(C)(F)O1 + [H] (hydrogen atom), 4.459
C-H: [CH2]C1CCC(C)(Cl)OC1(C)F + [H] (hydrogen atom), 4.412
C-H: CC1[CH]CC(C)(Cl)OC1(C)F + [H] (hydrogen atom), 4.286
C-C: CC1CCC(C)(Cl)O[C]1F + [CH3] (methyl radical), 3.969
C-C: CC1CC[C](Cl)OC1(C)F + [CH3] (methyl radical), 3.849
C-Cl: C[C]1CCC(C)C(C)(F)O1 + [Cl] (chlorine atom), 3.578

CC1CCC(C)(N(C)CF)S1

C-F: [CH2]N(C)C1(C)CCC(C)S1 + [F] (fluorine atom), 4.797
C-H: [CH2]C1CCC(C)(N(C)CF)S1 + [H] (hydrogen atom), 4.376
C-H: [CH2]C1(N(C)CF)CCC(C)S1 + [H] (hydrogen atom), 4.334
C-H: CC1CCC(C)(N(C)[CH]F)S1 + [H] (hydrogen atom), 4.323
C-H: CC1[CH]CC(C)(N(C)CF)S1 + [H] (hydrogen atom), 4.302
C-H: CC1C[CH]C(C)(N(C)CF)S1 + [H] (hydrogen atom), 4.235
C-H: [CH2]N(CF)C1(C)CCC(C)S1 + [H] (hydrogen atom), 4.075
C-H: C[C]1CCC(C)(N(C)CF)S1 + [H] (hydrogen atom), 3.933
C-N: C[N]C1(C)CCC(C)S1 + [CH2]F, 3.618
C-C: [CH3] (methyl radical) + CN(CF)C1(C)CC[CH]S1, 3.553
C-C: CC1CC[C](N(C)CF)S1 + [CH3] (methyl radical), 3.438
C-N: CC1CCC(C)([N]CF)S1 + [CH3] (methyl radical), 3.400
C-N: C[C]1CCC(C)S1 + C[N]CF, 3.178

CC1CCC(C=O)C1S(N)(=O)=O

N-H: CC1CCC(C=O)C1S([NH])(=O)=O + [H] (hydrogen atom), 4.595
C-H: [CH2]C1CCC(C=O)C1S(N)(=O)=O + [H] (hydrogen atom), 4.447
C-H: CC1[CH]CC(C=O)C1S(N)(=O)=O + [H] (hydrogen atom), 4.325
C-H: CC1C[CH]C(C=O)C1S(N)(=O)=O + [H] (hydrogen atom), 4.321
C-H: CC1CCC(C=O)[C]1S(N)(=O)=O + [H] (hydrogen atom), 4.235
C-H: C[C]1CCC(C=O)C1S(N)(=O)=O + [H] (hydrogen atom), 4.120
C-H: CC1CCC([C]=O)C1S(N)(=O)=O + [H] (hydrogen atom), 3.909
C-H: CC1CC[C](C=O)C1S(N)(=O)=O + [H] (hydrogen atom), 3.877
C-C: [CH3] (methyl radical) + NS(=O)(=O)C1[CH]CCC1C=O, 3.843
C-C: CC1CC[CH]C1S(N)(=O)=O + [CH]=O (formyl radical), 3.507
N-S: CC1CCC(C=O)C1[S](=O)=O + [NH2] (amino radical), 3.395
C-S: CC1[CH]C(C=O)CC1 + N[S](=O)=O, 3.213